**Enthalpies of isomers, computed (gas phase, 298.15 K)**

**C7H11BO5 (±1 kJ/mol)**

| isomer | relative enthalpy (kJ/mol) |
| --- | --- |
| C=C(CO/C=C\B(O)O)OC(C)=O | 0 |
| C=C(CO/C=C/B(O)O)OC(C)=O | 8 |

**C3H2N4O3S (±2 kJ/mol)**

| isomer | relative enthalpy (kJ/mol) |
| --- | --- |
| O=C(O)O/N=C/c1nnsn1 | 0 |
| O=[N+]([O-])c1nnnc(O)c1S | 250 |
| O=[N+]([O-])c1nc(/C=N/O)ns1 | 266 |
| O=[N+]([O-])c1nsnc1/C=N/O | 274 |

**C9H9N3O3 (±1 kJ/mol)**

| isomer | relative enthalpy (kJ/mol) |
| --- | --- |
| N[C@H]1C(=O)N[C@@H]1c1ccc([N+](=O)[O-])cc1 | 0 |
| N[C@H]1C(=O)N[C@H]1c1ccc([N+](=O)[O-])cc1 | 1 |